Calculated deprotonation enthalpy by substituent (isolated molecules, 298.15 K, from a machine-learned potential, ±0.02 eV)

substituent: molecule, product, deprotonation enthalpy (eV)
carbamoyl: CSCC(O)CC(N)=O, CSCC([O-])CC(N)=O, 15.267
nitro: CSCC(O)C[N+](=O)[O-], CSCC([O-])C[N+](=O)[O-], 15.290
methylsulfonyl: CSCC(O)CS(C)(=O)=O, CSCC([O-])CS(C)(=O)=O, 15.336
cyano: CSCC(O)CC#N, CSCC([O-])CC#N, 15.406
peroxycarboxy: CSCC(O)CC(=O)OO, CSCC([O-])CC(=O)OO, 15.461
bromo: CSCC(O)CBr, CSCC([O-])CBr, 15.482
hydroxymethyl: CSCC(O)CCO, CSCC([O-])CCO, 15.490
hydroxy: CSCC(O)CO, CSCC([O-])CO, 15.522
acetamido: CSCC(O)CNC(C)=O, CSCC([O-])CNC(C)=O, 15.554
chloro: CSCC(O)CCl, CSCC([O-])CCl, 15.559
acetyl: CSCC(O)CC(C)=O, CSCC([O-])CC(C)=O, 15.585
formyl: CSCC(O)CC=O, CSCC([O-])CC=O, 15.597
trifluoromethyl: CSCC(O)CC(F)(F)F, CSCC([O-])CC(F)(F)F, 15.619
dimethoxyphosphoryloxy: COP(=O)(OC)OCC(O)CSC, COP(=O)(OC)OCC([O-])CSC, 15.629
dimethoxyphosphoryl: COP(=O)(CC(O)CSC)OC, COP(=O)(CC([O-])CSC)OC, 15.680
fluoro: CSCC(O)CF, CSCC([O-])CF, 15.697
methylthio: CSCC(O)CSC, CSCC([O-])CSC, 15.721
ethynyl: C#CCC(O)CSC, C#CCC([O-])CSC, 15.761
benzyl: CSCC(O)CCc1ccccc1, CSCC([O-])CCc1ccccc1, 15.768
methoxycarbonyl: COC(=O)CC(O)CSC, COC(=O)CC([O-])CSC, 15.770
amino: CSCC(O)CN, CSCC([O-])CN, 15.828
acetoxy: CSCC(O)COC(C)=O, CSCC([O-])COC(C)=O, 15.833
aminomethyl: CSCC(O)CCN, CSCC([O-])CCN, 15.836
phenyl: CSCC(O)Cc1ccccc1, CSCC([O-])Cc1ccccc1, 15.853
vinyl: C=CCC(O)CSC, C=CCC([O-])CSC, 15.856
methoxy: COCC(O)CSC, COCC([O-])CSC, 15.914
tert-butyl: CSCC(O)CC(C)(C)C, CSCC([O-])CC(C)(C)C, 15.919
dimethylamino: CSCC(O)CN(C)C, CSCC([O-])CN(C)C, 15.962
ethyl: CCCC(O)CSC, CCCC([O-])CSC, 15.999
isopropyl: CSCC(O)CC(C)C, CSCC([O-])CC(C)C, 16.002
methyl: CCC(O)CSC, CCC([O-])CSC, 16.018
cyclopropyl: CSCC(O)CC1CC1, CSCC([O-])CC1CC1, 16.019
H: CSCC(C)O, CSCC(C)[O-], 16.051